Computed reaction enthalpies from bond strengths (gas phase, 298.15 K, bond dissociation enthalpies in kJ/mol, machine-learned potential, ±1.9 kJ/mol)

CC(=O)NCCl + N → CC(=O)NC(N)Cl + [H][H]: ΔH 49.5 kJ/mol
  broken: C-H in CC(=O)NCCl 392.2, N-H in N 448.6
  formed: C-N in CC(=O)NC(N)Cl 355.9, H-H in [H][H] 435.4

N#CCCCC(=O)O + Br → O=C(O)CCBr + CC#N: ΔH 19.7 kJ/mol
  broken: C-C in N#CCCCC(=O)O 352.0, Br-H in Br 364.7
  formed: C-Br in O=C(O)CCBr 293.9, C-H in CC#N 403.1